# Computed conformers (gas phase, atoms numbered as in the SMILES, hydrogens last, machine-learned potential, ±0.004 eV)

## N#Cc1ccc([C@@H]2COC(=O)[C@H]2[N+](=O)[O-])cc1

| conformer | shape | relative energy (eV) |
| --- | --- | --- |
| 1 | C5-C6-C7-C8 56°; C10-C12-N13-O14 74° | 0.000 |
| 2 | C5-C6-C7-C8 38°; C10-C12-N13-O14 60° | 0.014 |

## NC(=O)[C@@H]1C(=O)OC[C@@H]1B(O)O

| conformer | shape | relative energy (eV) |
| --- | --- | --- |
| 1 | H13-N1-C2-O3 -4°; N1-C2-C4-C5 -49°; C8-C9-B10-O11 -100°; C9-B10-O11-H19 2°; C9-B10-O12-H20 -177°; hydrogen bond N1-H···O6 2.12 Å; hydrogen bond O11-H···O3 1.69 Å | 0.000 |
| 2 | H13-N1-C2-O3 -163°; N1-C2-C4-C5 -44°; C8-C9-B10-O11 -57°; C9-B10-O11-H19 180°; C9-B10-O12-H20 15°; hydrogen bond N1-H···O6 2.05 Å | 0.104 |
| 3 | H13-N1-C2-O3 -159°; N1-C2-C4-C5 -54°; C8-C9-B10-O11 -52°; C9-B10-O11-H19 -6°; C9-B10-O12-H20 -177°; hydrogen bond N1-H···O6 2.15 Å | 0.173 |